Bonds broken and formed (calculated, gas phase, 298.15 K, bond dissociation enthalpies in kcal/mol, ±0.5 kcal/mol):

C=CCNCCO + OO (hydrogen peroxide) -> OCCNCO + C=CO (vinyl alcohol)
Broken: C-C in C=CCNCCO 93.0, O-O in OO (hydrogen peroxide) 50.1
Formed: C-O in OCCNCO 91.6, C-O in C=CO (vinyl alcohol) 109.7
ΔH = 143.1 - 201.3 = -58.2 kcal/mol